Calculated conformers of CC#CCC(=N)c1ccc(C)cc1 (isolated molecules, atoms numbered as in the SMILES, hydrogens last, ±0.004 eV)

conformer	shape	relative energy (eV)
1	C3-C4-C5-N6 0°; C4-C5-C7-C8 3°	0.000
2	C3-C4-C5-N6 0°; C4-C5-C7-C8 -178°	0.001
3	C3-C4-C5-N6 -111°; C4-C5-C7-C8 0°	0.088
4	C3-C4-C5-N6 127°; C4-C5-C7-C8 153°	0.102
5	C3-C4-C5-N6 -127°; C4-C5-C7-C8 27°	0.102